**Enthalpies of isomers, calculated (isolated molecules, 298.15 K)**

C12H17BN2O4S (±0.9 kcal/mol):

isomer,enthalpy above the lowest of these (kcal/mol)
COC(=O)n1ccc(/C=C\[C@]2(C)CCS[C@H]2B(O)O)n1,34.8
C[C@H]1[C@H](C(=O)Nc2cocn2)C[C@]2(B(O)O)SCC[C@H]12,9.8
O=C(N[C@H]1SCC[C@H](O)CN1B(O)O)c1ccccc1,0.0

C7H11ClO2 (±0.2 kcal/mol):

isomer,enthalpy above the lowest of these (kcal/mol)
C=C(Cl)CO/C=C\CCO,0.1
C=C(Cl)CO/C=C/CCO,0.0

C18H25NO4S (±0.3 kcal/mol):

isomer,enthalpy above the lowest of these (kcal/mol)
CC(C)c1cccc(S(N)(=O)=O)c1C(=O)O[C@H]1CC[C@@H]2CCC[C@H]21,8.3
CC(C)c1cccc(S(N)(=O)=O)c1C(=O)O[C@H]1CC[C@H]2CCC[C@@H]21,8.2
CC(C)c1cccc(S(N)(=O)=O)c1C(=O)O[C@H]1CC[C@H]2CCC[C@H]21,0.8
CC(C)c1cccc(S(N)(=O)=O)c1C(=O)O[C@H]1CC[C@@H]2CCC[C@@H]21,0.0